**Reaction enthalpies from bond strengths, calculated (gas phase, 298.15 K, bond dissociation enthalpies in kJ/mol, from a machine-learned potential, ±2 kJ/mol)**

CCC1CCC(=O)C(C=O)C1 + water, O → CCC1CCC(=O)C(C(=O)O)C1 + hydrogen, [H][H]
Broken: C-H in CCC1CCC(=O)C(C=O)C1 373.2, O-H in water, O 496.4
Formed: C-O in CCC1CCC(=O)C(C(=O)O)C1 457.3, H-H in hydrogen, [H][H] 435.4
ΔH = 869.6 - 892.7 = -23.1 kJ/mol

c1ccc(CC2CCC(C3CC3)C2)cc1 + chloromethane, CCl → methane, C + ClC1(C2CC2)CCC(Cc2ccccc2)C1
Broken: H-C in c1ccc(CC2CCC(C3CC3)C2)cc1 389.5, C-Cl in chloromethane, CCl 349.7
Formed: H-C in methane, C 438.0, C-Cl in ClC1(C2CC2)CCC(Cc2ccccc2)C1 340.5
ΔH = 739.2 - 778.5 = -39.3 kJ/mol